Geometry and vibrations of c1cc([P@@H]CC2CCC2)ccn1, C10H14NP, computed (isolated molecules, Å, at the energy minimum)

Harmonic vibrations (cm^-1): 28, 35, 60, 115, 139, 183, 242, 263, 353, 375, 384, 404, 515, 604, 676, 681, 703, 737, 756, 786, 791, 818, 865, 889, 909, 922, 939, 966, 980, 986, 1003, 1006, 1051, 1091, 1094, 1105, 1135, 1145, 1196, 1212, 1243, 1245, 1250, 1256, 1263, 1269, 1283, 1304, 1350, 1387, 1435, 1454, 1481, 1490, 1516, 1518, 1586, 1626, 2404, 3024, 3045, 3051, 3058, 3070, 3074, 3110, 3116, 3134, 3167, 3169, 3184, 3191
Zero-point energy: 5.945 eV
Entropy at 298.15 K (vibrations below 60 cm^-1 counted as 60): 449.0 J/(mol K)
Rotational constants (GHz): 1.305, 0.508, 0.448

26
c1cc([P@@H]CC2CCC2)ccn1 C10H14NP
C 3.122 0.007 -1.705
C 2.123 -0.914 -1.416
C 0.791 -0.580 -1.665
P -0.523 -1.790 -1.292
C -0.560 -1.660 0.556
C -0.629 -0.260 1.122
C -0.877 -0.081 2.639
C -1.741 1.152 2.300
C -1.893 0.593 0.868
C 0.548 0.675 -2.221
C 1.619 1.521 -2.487
N 2.893 1.212 -2.234
H 4.158 -0.236 -1.510
H 2.387 -1.879 -1.004
H -1.607 -0.922 -1.552
H -1.426 -2.244 0.880
H 0.324 -2.187 0.927
H 0.256 0.309 0.830
H -0.012 0.055 3.285
H -1.489 -0.897 3.026
H -2.645 1.316 2.881
H -1.144 2.062 2.304
H -1.881 1.295 0.037
H -2.775 -0.044 0.787
H -0.461 1.000 -2.439
H 1.444 2.499 -2.917